Distorted molecules, calculated positions (Å) and forces (eV/Å, ±0.009). Atoms in the order of the SMILES, hydrogens last

COCC(=O)OC(C)=O

Energy above the relaxed shape: 9.459 eV

17
positions, forces
C -0.878 -0.465 -1.991 2.376 -9.379 2.917
O -1.045 -0.737 -0.582 1.626 1.246 0.466
C 0.043 -1.658 0.045 6.441 11.962 -4.346
C 0.681 -1.057 1.437 -5.750 -3.130 -7.156
O 0.710 -2.024 2.076 2.482 -1.111 5.766
O 0.315 0.204 1.542 -2.126 -2.301 8.318
C 0.781 1.068 0.745 -17.204 10.850 13.313
C -0.097 2.471 0.974 15.871 -1.347 6.432
O 1.445 0.773 0.022 18.558 -5.157 -19.394
H 0.028 -0.219 -2.398 2.772 1.092 0.043
H -1.030 -1.606 -2.440 0.482 2.436 0.386
H -1.568 -0.020 -2.465 -5.618 3.994 -2.219
H 1.095 -1.426 -0.743 -3.105 -1.461 1.892
H -0.413 -2.450 -0.155 -2.867 -7.689 -0.026
H -0.952 2.324 0.828 -12.611 -1.883 -2.180
H 0.226 2.562 2.189 -1.495 0.338 -3.227
H 0.481 3.159 0.451 0.167 1.540 -0.983

CSC[C@@H](N=O)c1ccco1

Energy above the relaxed shape: 8.881 eV

20
positions, forces
C -0.483 -2.169 -1.058 10.739 12.003 4.549
S 0.032 -2.634 0.585 -0.761 0.650 -0.414
C 1.088 -1.324 0.977 3.818 3.380 3.196
C 0.636 0.206 1.437 -9.599 -8.387 0.441
N 1.378 1.109 2.051 -17.413 7.610 2.820
O 2.390 0.861 2.028 24.575 -4.056 0.697
C -0.124 0.889 0.467 -6.070 0.801 -4.186
C -1.589 1.185 0.144 6.280 0.396 0.467
C -1.445 1.842 -1.179 -10.478 0.512 3.606
C -0.242 1.705 -1.462 0.003 3.323 -8.080
O 0.531 1.145 -0.760 6.089 -4.531 8.643
H -0.873 -1.231 -1.372 -1.237 0.868 1.128
H -0.827 -2.813 -1.507 -6.589 -12.055 -7.731
H 0.622 -1.910 -1.752 -2.562 -1.209 1.971
H 1.892 -0.884 0.425 0.611 -1.401 -2.314
H 1.784 -1.629 1.847 -1.497 -0.063 -0.807
H -0.194 -0.216 2.218 1.441 1.790 -1.221
H -2.244 1.210 0.980 -0.954 -0.012 -0.040
H -2.354 2.314 -1.725 2.257 -0.934 0.808
H 0.163 1.936 -2.345 1.349 1.317 -3.534

C[Si](C)(C)C[C@@H](C=O)C(=O)O

Energy above the relaxed shape: 3.099 eV

25
positions, forces
C 1.986 0.449 1.293 -1.196 -1.777 -1.409
Si 0.293 -0.164 1.037 -2.443 0.095 6.335
C 0.008 -2.008 1.179 -0.897 -0.054 0.594
C -0.640 0.551 2.760 -3.300 -4.079 -3.752
C -0.688 0.643 -0.227 -1.927 0.791 -3.289
C -0.593 -0.130 -1.662 2.178 1.257 1.594
C -1.504 0.582 -2.548 -4.056 -3.550 2.538
O -1.272 1.257 -3.453 1.344 3.644 -4.036
C 0.945 -0.086 -2.048 -6.612 3.315 -3.005
O 1.683 -0.865 -1.653 3.894 -2.964 1.882
O 1.211 0.885 -2.934 3.575 -0.825 0.818
H 2.387 0.082 2.182 0.774 -1.075 1.167
H 2.337 -0.015 0.389 1.803 0.717 -0.333
H 1.906 1.473 1.424 0.292 2.098 -0.647
H 0.483 -2.299 0.295 1.475 -1.332 -1.244
H -1.039 -2.354 0.926 0.860 0.624 0.997
H 0.458 -2.499 2.108 -0.763 0.706 -1.456
H -0.395 0.122 3.663 1.488 -0.700 2.034
H -0.731 1.564 2.788 -0.152 2.876 0.272
H -1.807 0.094 2.752 2.593 1.344 -0.480
H -0.319 1.701 -0.447 -0.611 -1.213 0.444
H -1.825 0.670 -0.028 1.838 0.116 0.235
H -0.952 -1.144 -1.598 0.100 -0.456 0.351
H -2.644 0.309 -2.384 1.581 0.384 0.329
H 0.557 1.382 -3.393 -1.842 0.056 0.056

C/C=C\C(=O)OC[SiH3]

Energy above the relaxed shape: 11.272 eV

18
positions, forces
C -2.055 0.628 -2.277 -8.652 -8.272 -7.284
C -1.821 1.458 -1.425 9.286 8.499 14.088
C -0.737 1.181 -0.378 -7.931 5.819 -6.107
C -0.086 0.014 -0.332 -9.667 -2.128 -10.817
O -0.215 -0.989 -0.913 -2.612 -6.008 -5.429
O 0.637 0.073 0.488 16.698 -0.847 20.309
C 1.324 -1.417 1.008 12.913 15.057 -6.178
Si 2.623 -0.750 2.602 -5.106 -5.422 1.164
H -2.257 0.818 -3.228 -0.019 1.665 -4.436
H -3.502 0.620 -2.217 2.225 -0.109 0.021
H -2.012 -0.374 -2.206 1.447 -3.200 0.884
H -2.058 2.488 -1.414 -0.715 0.758 -0.338
H -0.339 1.962 0.187 -0.028 1.187 0.858
H 1.983 -1.468 -0.053 -1.769 -0.826 3.270
H 0.819 -2.088 1.231 -9.208 -10.594 3.064
H 3.369 0.304 2.349 2.209 3.217 -0.950
H 3.460 -2.044 2.945 -0.676 1.357 -0.363
H 1.571 -0.519 3.879 1.606 -0.154 -1.756

O[C@@H]1CCC=C[C@@H]1[SiH3]

Energy above the relaxed shape: 1.941 eV

20
positions, forces
O -1.528 -1.670 -0.363 -0.282 -0.037 -0.218
C -0.258 -1.031 -0.458 -1.217 -0.589 0.088
C 0.492 -1.068 0.863 -2.133 -0.865 -1.559
C 1.725 -0.447 0.434 4.861 0.793 8.108
C 1.752 0.912 0.014 -1.115 1.028 -2.296
C 0.689 1.264 -0.713 -0.299 1.073 -0.353
C -0.524 0.400 -0.905 0.147 0.009 -0.061
Si -2.027 1.174 -0.054 -0.007 0.023 0.009
H -1.400 -2.558 -0.021 0.014 0.021 -0.015
H 0.350 -1.535 -1.220 0.001 -0.023 0.037
H -0.105 -0.551 1.616 0.380 0.244 -0.052
H 0.604 -2.106 1.189 0.227 0.120 -0.060
H 2.299 -0.257 1.716 -1.039 -0.513 -2.760
H 2.545 -1.057 0.185 0.570 -0.965 -1.187
H 2.589 1.595 0.088 0.094 -0.397 0.171
H 0.680 2.233 -1.198 -0.200 0.121 0.143
H -0.780 0.391 -1.970 -0.006 -0.019 0.005
H -3.302 0.630 -0.550 0.002 -0.004 -0.008
H -1.987 2.621 -0.362 -0.001 -0.009 0.008
H -1.948 1.015 1.412 0.006 -0.010 -0.001

N=C([SiH3])CC(N)=O

Energy above the relaxed shape: 5.247 eV

15
positions, forces
N 0.807 -2.293 -0.513 -2.875 3.699 6.293
C 0.194 -1.090 0.087 1.876 -4.130 -5.683
Si -0.275 -0.833 1.843 -1.250 -0.454 1.228
C -0.283 0.111 -1.142 -1.021 -12.019 -0.649
C 0.080 1.157 -0.456 -0.784 11.633 1.804
N 0.413 2.236 -1.471 -2.350 1.922 18.742
O -0.263 1.433 0.731 1.950 -0.554 -2.835
H 0.845 -2.912 0.485 0.222 1.528 -3.228
H -0.203 -2.333 2.287 -0.148 1.119 -0.067
H 0.655 -0.055 2.687 -0.010 -0.157 -0.154
H -1.712 -0.263 1.962 1.081 -0.759 -0.010
H -1.352 -0.232 -1.243 1.016 1.134 0.153
H 0.327 -0.310 -1.939 -0.164 0.821 -0.384
H 0.526 2.047 -2.260 2.267 -3.843 -15.186
H 0.493 3.176 -1.137 0.192 0.060 -0.025

C=C[C@@H](S)C[C@H](C=C)OC(F)(F)F

Energy above the relaxed shape: 1.618 eV

24
positions, forces
C -1.845 -3.313 0.041 3.325 3.919 0.929
C -0.706 -2.631 0.447 -3.118 1.190 -1.058
C -0.617 -1.065 0.495 -3.371 -3.020 0.467
S -0.651 -0.555 2.217 4.174 2.790 -0.577
C 0.530 -0.542 -0.226 1.018 -1.909 -1.541
C 0.583 0.900 -0.325 2.167 2.722 1.670
C -0.472 1.562 -1.023 -5.558 1.845 -1.023
C -1.491 2.322 -0.384 2.579 -2.280 -4.879
O 1.823 1.281 -1.128 -2.150 -1.635 0.688
C 2.758 1.765 -0.376 1.557 3.060 -1.203
F 3.195 1.035 0.606 0.322 -1.147 0.743
F 3.775 2.082 -1.206 0.253 -0.622 0.359
F 2.424 2.957 0.170 -0.429 0.013 0.434
H -2.669 -2.769 -0.332 -0.804 0.435 -0.310
H -1.853 -4.324 0.020 -0.130 -2.963 0.062
H 0.129 -3.095 0.854 1.360 -1.136 0.521
H -1.571 -0.745 0.080 0.096 0.354 -0.311
H -1.618 -1.139 2.675 -3.448 -2.262 1.031
H 0.519 -0.966 -1.246 -0.148 0.140 0.254
H 1.401 -0.981 0.227 0.759 0.261 0.262
H 0.622 1.373 0.722 0.388 -0.604 -1.428
H -0.680 1.293 -2.120 0.677 0.464 1.670
H -2.299 2.748 -0.978 0.250 -0.272 0.159
H -1.430 2.569 0.591 0.231 0.655 3.083

C=CC/C=C\C(=O)OCOC(C)=O

Energy above the relaxed shape: 10.427 eV

25
positions, forces
C -0.681 -4.826 0.615 -1.910 -3.850 -1.840
C -0.594 -3.654 0.148 1.326 6.443 -1.536
C -0.021 -2.412 1.251 -4.819 -0.426 -4.963
C 1.152 -1.838 0.691 1.232 -7.764 5.037
C 1.378 -0.976 -0.156 0.740 6.494 -2.985
C 0.305 -0.090 -0.592 -1.392 -1.343 -3.573
O -0.852 -0.487 -0.737 0.591 0.949 1.141
O 0.779 0.939 -1.305 -1.117 2.217 -0.172
C -0.294 1.952 -1.856 8.189 2.657 3.290
O -0.614 2.774 -0.690 -1.790 -3.139 -1.123
C 0.332 3.661 -0.291 -4.881 3.441 -1.354
C -0.359 4.707 0.686 -23.905 -41.540 -4.515
O 1.171 3.955 -1.041 4.229 0.538 -0.862
H -1.165 -5.614 0.022 0.435 0.203 0.087
H -0.431 -5.111 1.552 0.810 -0.582 2.869
H -0.846 -3.344 -0.961 0.471 -0.465 2.590
H -0.892 -1.710 1.134 0.778 -0.673 0.872
H 0.031 -2.958 2.114 0.432 -0.808 2.311
H 2.009 -2.501 0.912 0.016 0.648 0.290
H 2.390 -0.679 -0.206 0.831 0.432 -1.118
H -0.895 1.390 -2.410 -3.999 -1.765 -1.095
H 0.434 2.538 -2.550 -1.600 -0.785 1.293
H -1.430 4.872 0.521 0.558 -0.060 -1.064
H 0.017 5.299 0.786 23.825 36.225 7.085
H -0.554 3.845 1.535 0.951 2.950 -0.666